Bond strengths (calculated, gas phase, 298.15 K, ±0.4 kcal/mol)

**CC(C)=C=O**

bond: radicals formed; bond dissociation enthalpy (kcal/mol)
- C-C: methyl radical ([CH3]) + C[C]=C=O; 89.3
- C-H: [CH2]C(C)=C=O + hydrogen atom ([H]); 89.9

**CC(C)CC(Cl)=C=O**

- C-C: methyl radical ([CH3]) + C[CH]CC(Cl)=C=O; 89.3
- C-C: isopropyl radical (C[CH]C) + [CH2]C(Cl)=C=O; 77.9
- C-C: [CH2]C(C)C + O=C=[C]Cl; 92.3
- C-Cl: CC(C)C[C]=C=O + chlorine atom ([Cl]); 78.2
- C-H: [CH2]C(C)CC(Cl)=C=O + hydrogen atom ([H]); 101.9
- C-H: C[C](C)CC(Cl)=C=O + hydrogen atom ([H]); 97.4
- C-H: CC(C)[CH]C(Cl)=C=O + hydrogen atom ([H]); 90.4

**CC(C)CC=C=O**

- C-C: methyl radical ([CH3]) + C[CH]CC=C=O; 89.1
- C-C: isopropyl radical (C[CH]C) + [CH2]C=C=O; 76.9
- C-C: [CH2]C(C)C + [CH]=C=O; 92.5
- C-H: [CH2]C(C)CC=C=O + hydrogen atom ([H]); 101.7
- C-H: C[C](C)CC=C=O + hydrogen atom ([H]); 97.2
- C-H: CC(C)[CH]C=C=O + hydrogen atom ([H]); 89.9
- C-H: CC(C)C[C]=C=O + hydrogen atom ([H]); 100.8

**CC(F)=C=O**

- C-C: methyl radical ([CH3]) + O=C=[C]F; 94.0
- C-F: C[C]=C=O + fluorine atom ([F]); 100.3
- C-H: [CH2]C(F)=C=O + hydrogen atom ([H]); 79.5